# Calculated conformers (isolated molecules, atoms numbered as in the SMILES, hydrogens last, ±0.4 kJ/mol)

## CC(=O)N(C)CCO

conformer: shape | relative energy (kJ/mol)
1: C1-C2-N4-C5 -4°; C2-N4-C6-C7 86°; N4-C6-C7-O8 -67°; C6-C7-O8-H19 2°; hydrogen bond O8-H···O3 1.89 Å | 0.0
2: C1-C2-N4-C5 -9°; C2-N4-C6-C7 80°; N4-C6-C7-O8 64°; C6-C7-O8-H19 -175° | 5.8
3: C1-C2-N4-C5 -179°; C2-N4-C6-C7 101°; N4-C6-C7-O8 -60°; C6-C7-O8-H19 65° | 6.7
4: C1-C2-N4-C5 8°; C2-N4-C6-C7 83°; N4-C6-C7-O8 59°; C6-C7-O8-H19 -74° | 7.4
5: C1-C2-N4-C5 177°; C2-N4-C6-C7 95°; N4-C6-C7-O8 -66°; C6-C7-O8-H19 169° | 9.3

## CC(=O)N(C)CCc1ccccc1

1: C1-C2-N4-C5 -180°; C2-N4-C6-C7 97°; N4-C6-C7-C8 -66°; C6-C7-C8-C9 83° | 0.0
2: C1-C2-N4-C5 7°; C2-N4-C6-C7 -72°; N4-C6-C7-C8 -51°; C6-C7-C8-C9 -79° | 0.4
3: C1-C2-N4-C5 -3°; C2-N4-C6-C7 114°; N4-C6-C7-C8 -50°; C6-C7-C8-C9 -48° | 4.7
4: C1-C2-N4-C5 -11°; C2-N4-C6-C7 81°; N4-C6-C7-C8 -180°; C6-C7-C8-C9 82° | 5.0
5: C1-C2-N4-C5 178°; C2-N4-C6-C7 91°; N4-C6-C7-C8 -179°; C6-C7-C8-C9 -88° | 6.5